Enthalpies of isomers (computed, isolated molecules, 298.15 K, ±0.01 eV):

C5H11NOS:

| isomer | relative enthalpy (eV) |
| --- | --- |
| C/C(=C/CN)[S@](C)=O | 0.049 |
| C/C(=C\CN)[S@](C)=O | 0.000 |

C13H24N2O:

| isomer | relative enthalpy (eV) |
| --- | --- |
| C1CC[C@H]2N[C@H]3NCCC[C@H]3CO[C@H]2CC1 | 0.197 |
| C1CC[C@H]2N[C@@H]3NCCC[C@H]3CO[C@H]2CC1 | 0.133 |
| C1CC[C@H]2N[C@H]3NCCC[C@H]3CO[C@@H]2CC1 | 0.083 |
| C1CC[C@H]2N[C@H]3NCCC[C@@H]3CO[C@H]2CC1 | 0.000 |